**Binding of pairs of molecules (calculated, isolated molecules, best geometry found, against the relaxed molecules far apart, from a machine-learned potential, ±0.4 kJ/mol)**

pair: interaction energy (kJ/mol)
cyclobutane (C1CCC1) with chloroform (ClC(Cl)Cl): -12
O=C=NCS with hydrogen fluoride (F): -25
CC(=O)C[SiH3] with water (O): -32
O=CC/C=C/O with acetonitrile (CC#N): -32
cyanide ([C-]#N) with ammonia (N): -37
C[C@@H](O)CF with uracil (O=c1cc[nH]c(=O)[nH]1): -39
NCCO[SiH2]O with pyrrole (c1cc[nH]c1): -40
formaldehyde (C=O) with uracil (O=c1cc[nH]c(=O)[nH]1): -41

17
C1CCC1 and ClC(Cl)Cl, interaction energy -12 kJ/mol
C -1.877 0.404 0.910
C -0.837 0.614 -0.213
C 0.263 0.213 0.800
C -0.731 0.547 1.935
H -2.708 1.102 0.971
H -2.267 -0.613 0.895
H -0.947 0.017 -1.118
H -0.759 1.666 -0.486
H 0.463 -0.858 0.758
H 1.208 0.753 0.778
H -0.741 -0.103 2.807
H -0.621 1.580 2.262
Cl 0.839 -2.412 -1.919
C 1.859 -0.981 -2.011
Cl 2.138 -0.517 -3.685
Cl 3.381 -1.241 -1.167
H 1.338 -0.171 -1.519

10
O=C=NCS and F, interaction energy -25 kJ/mol
O 0.859 2.568 1.205
C 0.719 1.572 0.625
N 0.566 0.602 -0.095
C 0.537 -0.808 0.273
S -0.954 -1.299 1.165
H 1.375 -1.052 0.921
H 0.621 -1.380 -0.644
H -1.778 -1.149 0.121
F -1.302 0.304 -2.068
H -0.643 0.640 -1.502

16
CC(=O)C[SiH3] and O, interaction energy -32 kJ/mol
C 0.180 1.808 -1.375
C 0.541 0.715 -0.407
O 1.616 0.144 -0.476
C -0.484 0.345 0.619
Si -1.545 -1.097 0.025
H 0.923 1.872 -2.163
H 0.132 2.755 -0.836
H -0.809 1.627 -1.798
H -1.143 1.187 0.833
H 0.011 0.015 1.532
H -2.499 -1.455 1.088
H -2.300 -0.677 -1.174
H -0.691 -2.245 -0.317
O 1.698 -1.670 1.695
H 1.878 -1.145 0.902
H 2.493 -2.179 1.851